A relaxed molecule, calculated positions (Å). Atoms in the order of the SMILES, hydrogens last

Positions:
F1 -0.564 4.010 -2.618
C2 -0.531 2.809 -2.015
C3 0.262 2.647 -0.892
C4 0.289 1.405 -0.274
C5 -0.463 0.338 -0.768
C6 -0.418 -1.010 -0.073
C7 0.969 -1.589 -0.118
C8 1.663 -1.949 0.961
C9 1.140 -1.838 2.359
C10 -0.239 -1.259 2.415
C11 -0.934 -0.900 1.336
C12 -1.247 0.541 -1.900
C13 -1.289 1.779 -2.535
H14 0.839 3.481 -0.519
H15 0.902 1.257 0.606
H16 -1.086 -1.672 -0.635
H17 1.413 -1.694 -1.101
H18 2.662 -2.349 0.837
H19 1.823 -1.231 2.963
H20 1.145 -2.825 2.833
H21 -0.683 -1.135 3.394
H22 -1.927 -0.483 1.451
H23 -1.835 -0.278 -2.295
H24 -1.893 1.947 -3.414

Bonds of each atom but hydrogen, with their lengths:
F1: C2 1.344
C2: F1 1.344, C3 1.384, C13 1.381
C3: C2 1.384, C4 1.388, H14 1.081
C4: C3 1.388, C5 1.396, H15 1.083
C5: C4 1.396, C6 1.517, C12 1.392
C6: C5 1.517, C7 1.504, C11 1.505, H16 1.096
C7: C6 1.504, C8 1.332, H17 1.084
C8: C7 1.332, C9 1.497, H18 1.083
C9: C8 1.497, C10 1.497, H19 1.095, H20 1.095
C10: C9 1.497, C11 1.333, H21 1.082
C11: C6 1.505, C10 1.333, H22 1.083
C12: C5 1.392, C13 1.392, H23 1.083
C13: C2 1.381, C12 1.392, H24 1.080

Double bonds: C7=C8, C10=C11
Aromatic bonds: C2:C3, C2:C13, C3:C4, C4:C5, C5:C12, C12:C13

SMILES: Fc1ccc(C2C=CCC=C2)cc1